**Bond dissociation enthalpies (computed, gas phase, 298.15 K, ±0.5 kcal/mol)**

CSC1CC(Br)CO1:

bond: radicals formed; bond dissociation enthalpy (kcal/mol)
- C-H: CSC1C[C](Br)CO1 + [H]; 97.4
- C-H: CSC1[CH]C(Br)CO1 + [H]; 95.4
- C-H: [CH2]SC1CC(Br)CO1 + [H]; 95.1
- C-H: CS[C]1CC(Br)CO1 + [H]; 92.2
- C-H: CSC1CC(Br)[CH]O1 + [H]; 89.6
- C-S: [CH3] + [S]C1CC(Br)CO1; 75.6
- C-S: C[S] + BrC1C[CH]OC1; 70.8
- C-Br: CSC1C[CH]CO1 + [Br]; 68.5

CSC1CC(C#N)CO1:

- C-C: CSC1C[CH]CO1 + [C]#N; 117.3
- C-H: CSC1[CH]C(C#N)CO1 + [H]; 99.1
- C-H: CSC1CC(C#N)[CH]O1 + [H]; 95.6
- C-H: [CH2]SC1CC(C#N)CO1 + [H]; 95.0
- C-H: CS[C]1CC(C#N)CO1 + [H]; 92.3
- C-H: CSC1C[C](C#N)CO1 + [H]; 89.8
- C-S: [CH3] + N#CC1COC([S])C1; 75.7
- C-S: C[S] + N#CC1C[CH]OC1; 70.5

CSC1CC(C)CO1:

- C-H: [CH2]C1COC(SC)C1 + [H]; 102.0
- C-H: CSC1[CH]C(C)CO1 + [H]; 97.7
- C-H: CSC1C[C](C)CO1 + [H]; 96.4
- C-H: CSC1CC(C)[CH]O1 + [H]; 94.7
- C-H: [CH2]SC1CC(C)CO1 + [H]; 94.6
- C-H: CS[C]1CC(C)CO1 + [H]; 91.7
- C-C: CSC1C[CH]CO1 + [CH3]; 88.0
- C-S: [CH3] + CC1COC([S])C1; 75.1
- C-S: C[S] + CC1C[CH]OC1; 70.4

CSC1CC(C=O)CO1:

- C-H: CSC1[CH]C(C=O)CO1 + [H]; 99.6
- C-H: [CH2]SC1CC(C=O)CO1 + [H]; 94.8
- C-H: CSC1CC(C=O)[CH]O1 + [H]; 94.6
- C-H: CS[C]1CC(C=O)CO1 + [H]; 93.1
- C-H: CSC1CC([C]=O)CO1 + [H]; 89.8
- C-H: CSC1C[C](C=O)CO1 + [H]; 88.2
- C-C: CSC1C[CH]CO1 + [CH]=O; 81.5
- C-S: [CH3] + O=CC1COC([S])C1; 75.4
- C-S: C[S] + O=CC1C[CH]OC1; 71.3

CSC1CC(CN)CO1:

- N-H: CSC1CC(C[NH])CO1 + [H]; 101.3
- C-H: CSC1[CH]C(CN)CO1 + [H]; 97.9
- C-H: CSC1C[C](CN)CO1 + [H]; 97.1
- C-H: CSC1CC(CN)[CH]O1 + [H]; 95.1
- C-H: [CH2]SC1CC(CN)CO1 + [H]; 94.5
- C-H: CS[C]1CC(CN)CO1 + [H]; 92.6
- C-H: CSC1CC([CH]N)CO1 + [H]; 91.3
- C-N: [CH2]C1COC(SC)C1 + [NH2]; 86.5
- C-C: CSC1C[CH]CO1 + [CH2]N; 81.0
- C-S: [CH3] + NCC1COC([S])C1; 75.1
- C-S: C[S] + NCC1C[CH]OC1; 70.8

CSC1CC(Cl)CO1:

- C-H: CSC1[CH]C(Cl)CO1 + [H]; 97.2
- C-H: CSC1C[C](Cl)CO1 + [H]; 96.6
- C-H: [CH2]SC1CC(Cl)CO1 + [H]; 94.9
- C-H: CS[C]1CC(Cl)CO1 + [H]; 92.4
- C-H: CSC1CC(Cl)[CH]O1 + [H]; 92.1
- C-Cl: CSC1C[CH]CO1 + [Cl]; 82.6
- C-S: [CH3] + [S]C1CC(Cl)CO1; 75.7
- C-S: C[S] + ClC1C[CH]OC1; 70.5